**Vibrations (calculated, gas phase, harmonic)**

Cc1ccc2nc[nH]c2c1S(=O)(=O)[C@H]1[C@H](NN)C[C@@H]1S(C)(=O)=O, C13H18N4O4S2

Vibrational wavenumbers, cm⁻¹: 19, 25, 37, 50, 62, 106, 108, 123, 129, 161, 171, 188, 198, 202, 214, 238, 247, 257, 286, 301, 322, 328, 346, 358, 368, 401, 437, 459, 470, 493, 509, 524, 538, 563, 589, 595, 616, 644, 675, 686, 753, 766, 776, 778, 792, 840, 843, 889, 910, 925, 928, 954, 960, 978, 978, 983, 986, 999, 1045, 1057, 1060, 1075, 1099, 1108, 1127, 1147, 1169, 1174, 1181, 1191, 1208, 1231, 1258, 1260, 1263, 1285, 1305, 1313, 1318, 1322, 1344, 1361, 1363, 1369, 1379, 1402, 1428, 1459, 1465, 1467, 1486, 1490, 1497, 1521, 1523, 1531, 1620, 1659, 1683, 3053, 3060, 3076, 3081, 3102, 3110, 3122, 3146, 3162, 3168, 3176, 3191, 3214, 3256, 3447, 3529, 3566, 3632
Zero-point energy: 8.767 eV
Entropy at 298.15 K (vibrations below 60 cm^-1 counted as 60): 642.0 J/(mol K)
Rotational constants (GHz): 0.460, 0.157, 0.149

Cc1ccc2nc[nH]c2c1S(=O)(=O)[C@@H]1[C@H](NN)C[C@H]1S(C)(=O)=O, C13H18N4O4S2

Vibrational wavenumbers, cm⁻¹: 10, 25, 46, 55, 88, 99, 111, 128, 163, 179, 179, 194, 202, 211, 220, 239, 247, 276, 295, 316, 331, 338, 354, 363, 381, 412, 436, 462, 489, 496, 517, 523, 533, 579, 580, 614, 638, 673, 680, 684, 748, 770, 773, 781, 785, 840, 842, 882, 885, 919, 929, 946, 959, 971, 978, 979, 981, 992, 1021, 1052, 1059, 1065, 1074, 1097, 1130, 1149, 1169, 1173, 1181, 1197, 1207, 1233, 1254, 1260, 1276, 1286, 1306, 1315, 1323, 1333, 1348, 1359, 1362, 1368, 1389, 1398, 1421, 1460, 1464, 1467, 1470, 1493, 1507, 1510, 1524, 1534, 1619, 1658, 1668, 3040, 3059, 3091, 3095, 3102, 3113, 3127, 3166, 3166, 3178, 3183, 3186, 3212, 3254, 3481, 3489, 3598, 3641
Zero-point energy: 8.784 eV
Entropy at 298.15 K (vibrations below 60 cm^-1 counted as 60): 632.5 J/(mol K)
Rotational constants (GHz): 0.448, 0.164, 0.142